Computed vibrations (gas phase, harmonic):

NC(=O)C(=O)CCCl, C4H6ClNO2:

Frequencies (harmonic, cm-1): 53, 74, 97, 113, 258, 284, 314, 384, 405, 533, 606, 619, 698, 748, 801, 856, 1016, 1051, 1099, 1117, 1155, 1284, 1298, 1368, 1423, 1451, 1502, 1604, 1761, 1784, 3064, 3100, 3107, 3168, 3600, 3743
Zero-point energy: 272.4 kJ/mol
Entropy at 298.15 K (vibrations below 60 cm^-1 counted as 60): 396.1 J/(mol K)
Rotational constants (GHz): 4.550, 0.712, 0.620

NC(=O)C(=O)C[SiH3], C3H7NO2Si:

Frequencies (harmonic, cm-1): 58, 63, 89, 145, 274, 322, 389, 446, 510, 516, 559, 621, 643, 698, 763, 846, 886, 936, 963, 970, 1076, 1105, 1158, 1232, 1394, 1441, 1600, 1750, 1778, 2264, 2270, 2280, 3072, 3145, 3600, 3745
Zero-point energy: 260.8 kJ/mol
Entropy at 298.15 K (vibrations below 60 cm^-1 counted as 60): 387.2 J/(mol K)
Rotational constants (GHz): 3.556, 1.440, 1.173

NC(=O)CC(=O)C(F)(F)F, C4H4F3NO2:

Frequencies (harmonic, cm-1): 26, 39, 64, 157, 229, 251, 333, 372, 421, 449, 483, 524, 547, 597, 627, 705, 737, 841, 887, 952, 1054, 1135, 1188, 1214, 1256, 1312, 1383, 1396, 1439, 1627, 1776, 1807, 3048, 3133, 3576, 3719
Zero-point energy: 235.1 kJ/mol
Entropy at 298.15 K (vibrations below 60 cm^-1 counted as 60): 411.7 J/(mol K)
Rotational constants (GHz): 2.675, 0.761, 0.671